**Computed conformers (gas phase, atoms numbered as in the SMILES, hydrogens last, machine-learned potential, ±0.4 kJ/mol)**

ClC[C@@H]1O[C@@H]1Cc1ccccc1:

conformer: shape, ΔE (kJ/mol)
- 1: Cl1-C2-C3-O4 169°; O4-C5-C6-C7 -176°; C5-C6-C7-C8 83°, 0.0
- 2: Cl1-C2-C3-O4 159°; O4-C5-C6-C7 80°; C5-C6-C7-C8 112°, 0.6
- 3: Cl1-C2-C3-O4 -82°; O4-C5-C6-C7 -159°; C5-C6-C7-C8 102°, 3.8

ClC[C@@H]1O[C@H]1Cc1ccccc1:

- 1: Cl1-C2-C3-O4 165°; O4-C5-C6-C7 167°; C5-C6-C7-C8 111°, 0.0
- 2: Cl1-C2-C3-O4 162°; O4-C5-C6-C7 -79°; C5-C6-C7-C8 -110°, 0.3
- 3: Cl1-C2-C3-O4 163°; O4-C5-C6-C7 164°; C5-C6-C7-C8 97°, 0.3
- 4: Cl1-C2-C3-O4 -81°; O4-C5-C6-C7 162°; C5-C6-C7-C8 87°, 2.4
- 5: Cl1-C2-C3-O4 -80°; O4-C5-C6-C7 164°; C5-C6-C7-C8 85°, 2.5

CC(C)C(=O)CCC(=O)[S@@](C)=O:

- 1: C1-C2-C4-O5 2°; C2-C4-C6-C7 167°; C4-C6-C7-C8 -61°; C6-C7-C8-O9 -22°; C7-C8-S10-C11 -110°, 0.0
- 2: C1-C2-C4-O5 -142°; C2-C4-C6-C7 168°; C4-C6-C7-C8 -62°; C6-C7-C8-O9 -23°; C7-C8-S10-C11 -111°, 1.2
- 3: C1-C2-C4-O5 98°; C2-C4-C6-C7 178°; C4-C6-C7-C8 67°; C6-C7-C8-O9 19°; C7-C8-S10-C11 -126°, 9.5
- 4: C1-C2-C4-O5 -95°; C2-C4-C6-C7 88°; C4-C6-C7-C8 58°; C6-C7-C8-O9 -106°; C7-C8-S10-C11 -123°, 10.9